Conformers (computed, gas phase, atoms numbered as in the SMILES, hydrogens last, from a machine-learned potential, ±0.4 kJ/mol):

**CC(=O)[C@@]12C[C@@H](F)c3ncncc3[C@H]1CCC[C@@]2(N)C(=O)O**

{"conformer": "1", "shape": "C1-C2-C4-C5 56°; C17-C18-N19-H38 41°; C17-C18-C20-O21 12°; C18-C20-O22-H40 177°; C2 on C4 axial; C5 on C4 equatorial; C13 on C14 equatorial; N19 on C18 axial; C20 on C18 equatorial", "relative_energy_kj_per_mol": 0.00}
{"conformer": "2", "shape": "C1-C2-C4-C5 -109°; C17-C18-N19-H38 42°; C17-C18-C20-O21 -2°; C18-C20-O22-H40 177°; C2 on C4 axial; C5 on C4 equatorial; C13 on C14 equatorial; N19 on C18 axial; C20 on C18 equatorial", "relative_energy_kj_per_mol": 3.06}
{"conformer": "3", "shape": "C1-C2-C4-C5 56°; C17-C18-N19-H38 173°; C17-C18-C20-O21 14°; C18-C20-O22-H40 176°; C2 on C4 axial; C5 on C4 equatorial; C13 on C14 equatorial; N19 on C18 axial; C20 on C18 equatorial", "relative_energy_kj_per_mol": 5.67}
{"conformer": "4", "shape": "C1-C2-C4-C5 -19°; C17-C18-N19-H38 44°; C17-C18-C20-O21 125°; C18-C20-O22-H40 -179°; C2 on C4 axial; C5 on C4 equatorial; C13 on C14 equatorial; N19 on C18 axial; C20 on C18 equatorial", "relative_energy_kj_per_mol": 6.24}
{"conformer": "5", "shape": "C1-C2-C4-C5 -3°; C17-C18-N19-H38 42°; C17-C18-C20-O21 117°; C18-C20-O22-H40 179°; C2 on C4 axial; C5 on C4 equatorial; C13 on C14 equatorial; N19 on C18 axial; C20 on C18 equatorial", "relative_energy_kj_per_mol": 7.28}

**CC(=O)[C@@]12C[C@H](F)c3ncncc3[C@@H]1CCC[C@@]2(N)C(=O)O**

{"conformer": "1", "shape": "C1-C2-C4-C5 -130°; C17-C18-N19-H38 -158°; C17-C18-C20-O21 84°; C18-C20-O22-H40 -8°; C2 on C4 equatorial; C5 on C4 axial; C13 on C14 equatorial; N19 on C18 equatorial; C20 on C18 axial; hydrogen bond N19-H···O3 2.08 Å; hydrogen bond O22-H···N19 1.84 Å", "relative_energy_kj_per_mol": 0.00}
{"conformer": "2", "shape": "C1-C2-C4-C5 -115°; C17-C18-N19-H38 -178°; C17-C18-C20-O21 126°; C18-C20-O22-H40 -177°; C2 on C4 equatorial; C5 on C4 axial; C13 on C14 equatorial; N19 on C18 equatorial; C20 on C18 axial; hydrogen bond N19-H···O3 2.06 Å", "relative_energy_kj_per_mol": 11.50}
{"conformer": "3", "shape": "C1-C2-C4-C5 -146°; C17-C18-N19-H38 -175°; C17-C18-C20-O21 40°; C18-C20-O22-H40 -178°; C2 on C4 equatorial; C5 on C4 axial; C13 on C14 equatorial; N19 on C18 equatorial; C20 on C18 axial", "relative_energy_kj_per_mol": 22.28}
{"conformer": "4", "shape": "C1-C2-C4-C5 49°; C17-C18-N19-H38 25°; C17-C18-C20-O21 -132°; C18-C20-O22-H40 176°; C2 on C4 equatorial; C5 on C4 axial; C13 on C14 equatorial; N19 on C18 equatorial; C20 on C18 axial; hydrogen bond N19-H···O21 2.16 Å", "relative_energy_kj_per_mol": 25.39}

**CC(=O)[C@@]12C[C@H](F)c3ncncc3[C@@H]1CCC[C@]2(N)C(=O)O**

{"conformer": "1", "shape": "C1-C2-C4-C5 31°; C17-C18-N19-H38 126°; C17-C18-C20-O21 -55°; C18-C20-O22-H40 -5°; C2 on C4 equatorial; C5 on C4 axial; C13 on C14 equatorial; N19 on C18 axial; C20 on C18 equatorial; hydrogen bond N19-H···O3 2.09 Å; hydrogen bond O22-H···N19 1.81 Å", "relative_energy_kj_per_mol": 0.00}
{"conformer": "2", "shape": "C1-C2-C4-C5 -143°; C17-C18-N19-H38 -35°; C17-C18-C20-O21 134°; C18-C20-O22-H40 -179°; C2 on C4 equatorial; C5 on C4 axial; C13 on C14 equatorial; N19 on C18 axial; C20 on C18 equatorial", "relative_energy_kj_per_mol": 4.89}
{"conformer": "3", "shape": "C1-C2-C4-C5 32°; C17-C18-N19-H38 -177°; C17-C18-C20-O21 147°; C18-C20-O22-H40 180°; C2 on C4 equatorial; C5 on C4 axial; C13 on C14 equatorial; N19 on C18 axial; C20 on C18 equatorial", "relative_energy_kj_per_mol": 11.60}

**CC(=O)[C@@]12C[C@@H](NC(=O)[C@@H]3CCOC[C@@H]3C)NC[C@@H]1CN2**

{"conformer": "1", "shape": "C1-C2-C4-C5 76°; C5-C6-N7-C8 -174°; C6-N7-C8-O9 8°; N7-C8-C10-C11 -172°", "relative_energy_kj_per_mol": 0.00}
{"conformer": "2", "shape": "C1-C2-C4-C5 89°; C5-C6-N7-C8 -169°; C6-N7-C8-O9 4°; N7-C8-C10-C11 4°", "relative_energy_kj_per_mol": 3.70}
{"conformer": "3", "shape": "C1-C2-C4-C5 73°; C5-C6-N7-C8 -81°; C6-N7-C8-O9 -7°; N7-C8-C10-C11 3°", "relative_energy_kj_per_mol": 3.71}
{"conformer": "4", "shape": "C1-C2-C4-C5 55°; C5-C6-N7-C8 69°; C6-N7-C8-O9 -13°; N7-C8-C10-C11 8°", "relative_energy_kj_per_mol": 7.92}
{"conformer": "5", "shape": "C1-C2-C4-C5 -172°; C5-C6-N7-C8 -177°; C6-N7-C8-O9 7°; N7-C8-C10-C11 46°; hydrogen bond N7-H···O3 2.18 Å; hydrogen bond N7-H···O13 2.10 Å", "relative_energy_kj_per_mol": 9.28}